Isomers (computed, gas phase, 298.15 K)

C7H10O4 (±0.9 kJ/mol):

| isomer | enthalpy above the lowest of these (kJ/mol) |
| --- | --- |
| O=C(O)[C@H]1CC[C@@H](CO)C1=O | 1.2 |
| O=C(O)[C@H]1CC[C@H](CO)C1=O | 0.0 |

C9H13NO2S (±1 kJ/mol):

| isomer | enthalpy above the lowest of these (kJ/mol) |
| --- | --- |
| C[S@](=O)[C@H](CO)Cc1ccncc1 | 9.8 |
| C[S@](=O)[C@@H](CO)Cc1ccncc1 | 0.0 |

C7H11B (±1.5 kJ/mol):

| isomer | enthalpy above the lowest of these (kJ/mol) |
| --- | --- |
| C#CCBCC1CC1 | 48.9 |
| C#CCBCCC=C | 21.2 |
| C#CBCC1CCC1 | 11.5 |
| C#CCBCC(=C)C | 0.0 |

C19H27N3O (±1.4 kJ/mol):

| isomer | enthalpy above the lowest of these (kJ/mol) |
| --- | --- |
| Cc1ccnc2c1[C@H](NC(=O)[C@H]1CC[C@H]3CNCC[C@@H]3C1)CC2 | 24.7 |
| Cc1ccnc2c1[C@H](NC(=O)[C@@H]1CC[C@H]3CNCC[C@H]3C1)CC2 | 19.7 |
| Cc1ccnc2c1[C@H](NC(=O)[C@H]1CC[C@@H]3CNCC[C@@H]3C1)CC2 | 11.3 |
| Cc1ccnc2c1[C@H](NC(=O)[C@H]1CC[C@@H]3CNCC[C@H]3C1)CC2 | 0.0 |

C12H24N4O2 (±1.2 kJ/mol):

| isomer | enthalpy above the lowest of these (kJ/mol) |
| --- | --- |
| NN[C@]1([C@@H](O)C(=O)[C@H]2CCCCNCC2)CCN1 | 20.2 |
| NN[C@]1([C@@H](O)C(=O)[C@@H]2CCCCNCC2)CCN1 | 18.6 |
| NN[C@]1([C@H](O)C(=O)[C@H]2CCCCNCC2)CCN1 | 15.7 |
| NN[C@]1([C@H](O)C(=O)[C@@H]2CCCCNCC2)CCN1 | 0.0 |

C14H24N3O2PS (±4 kJ/mol):

| isomer | enthalpy above the lowest of these (kJ/mol) |
| --- | --- |
| CP(C)[C@H]1CC[C@H]2[C@@H](CC[C@@H]2S(=O)(=O)Nc2cn[nH]c2)C1 | 17.9 |
| CP(C)[C@H]1CCCCN[C@]1(N)S(=O)(=O)Nc1ccccc1 | 0.0 |

C16H26N6O2 (±1.4 kJ/mol):

| isomer | enthalpy above the lowest of these (kJ/mol) |
| --- | --- |
| CN(CC(=O)O)c1cnnnc1N(C)[C@H]1C[C@@H]2CCNCC[C@@H]2C1 | 8.7 |
| CN(CC(=O)O)c1cnnnc1N(C)C1C[C@H]2CCNCC[C@@H]2C1 | 8.7 |
| CN(CC(=O)O)c1cnnnc1N(C)[C@@H]1C[C@@H]2CCNCC[C@@H]2C1 | 0.0 |

C11H18BrNO4S2 (±3 kJ/mol):

| isomer | enthalpy above the lowest of these (kJ/mol) |
| --- | --- |
| CS(=O)(=O)[C@H]1CC[C@@]2(S(=O)(=O)C3(Br)CC3)CN[C@H]2C1 | 98.0 |
| COC(=O)[C@]1(Br)C[C@@H](S(C)(=O)=O)C[C@H]2N[C@@]2(C)CS1 | 0.0 |